# Isomers of C9H9NO2, computed (gas phase, 298.15 K, ±0.9 kJ/mol)

| isomer | relative enthalpy (kJ/mol) |
| --- | --- |
| O=CC/N=C/Oc1ccccc1 | 3 |
| O=CC/N=C\Oc1ccccc1 | 0 |